**Computed conformers (gas phase, atoms numbered as in the SMILES, hydrogens last, from a machine-learned potential, ±0.004 eV)**

COC(=O)[C@]12CNCN[C@H]1[C@@H](NN)C[C@H](F)NS2:

{"conformer": "1", "shape": "C1-O2-C3-O4 3°; O2-C3-C5-C6 -64°; C10-C11-N12-N13 -69°; C11-N12-N13-H31 98°; C3 on C5 equatorial; S18 on C5 axial; C11 on C10 equatorial; hydrogen bond N13-H···O4 2.26 Å", "energy_above_the_lowest_ev": 0.000}
{"conformer": "2", "shape": "C1-O2-C3-O4 1°; O2-C3-C5-C6 -62°; C10-C11-N12-N13 -165°; C11-N12-N13-H31 -91°", "energy_above_the_lowest_ev": 0.045}
{"conformer": "3", "shape": "C1-O2-C3-O4 1°; O2-C3-C5-C6 -70°; C10-C11-N12-N13 -76°; C11-N12-N13-H31 93°", "energy_above_the_lowest_ev": 0.070}
{"conformer": "4", "shape": "C1-O2-C3-O4 -2°; O2-C3-C5-C6 142°; C10-C11-N12-N13 80°; C11-N12-N13-H31 86°", "energy_above_the_lowest_ev": 0.151}
{"conformer": "5", "shape": "C1-O2-C3-O4 5°; O2-C3-C5-C6 -39°; C10-C11-N12-N13 -168°; C11-N12-N13-H31 83°; C3 on C5 axial; S18 on C5 equatorial; C11 on C10 axial", "energy_above_the_lowest_ev": 0.154}

O=C(Nc1ccccc1)NC1Cc2nn[nH]c2C1:

{"conformer": "1", "shape": "O1-C2-N3-C4 176°; C2-N3-C4-C5 54°; O1-C2-N10-C11 -8°; C2-N10-C11-C12 174°", "energy_above_the_lowest_ev": 0.000}
{"conformer": "2", "shape": "O1-C2-N3-C4 -175°; C2-N3-C4-C5 126°; O1-C2-N10-C11 -4°; C2-N10-C11-C12 174°", "energy_above_the_lowest_ev": 0.000}
{"conformer": "3", "shape": "O1-C2-N3-C4 2°; C2-N3-C4-C5 167°; O1-C2-N10-C11 9°; C2-N10-C11-C12 -173°", "energy_above_the_lowest_ev": 0.004}
{"conformer": "4", "shape": "O1-C2-N3-C4 -3°; C2-N3-C4-C5 16°; O1-C2-N10-C11 -10°; C2-N10-C11-C12 -167°", "energy_above_the_lowest_ev": 0.030}

CO[C@]12C[C@H](C)O[C@H]1CN[C@H](NCc1ccccn1)N[C@H]2C(F)F:

{"conformer": "1", "shape": "C1-O2-C3-C4 60°; N10-C11-N12-C13 180°; C11-N12-C13-C14 174°; N12-C13-C14-C15 141°; N20-C21-C22-F23 50°", "energy_above_the_lowest_ev": 0.000}
{"conformer": "2", "shape": "C1-O2-C3-C4 -180°; N10-C11-N12-C13 164°; C11-N12-C13-C14 76°; N12-C13-C14-C15 98°; N20-C21-C22-F23 41°; hydrogen bond N20-H···N19 2.14 Å", "energy_above_the_lowest_ev": 0.021}
{"conformer": "3", "shape": "C1-O2-C3-C4 154°; N10-C11-N12-C13 -175°; C11-N12-C13-C14 -60°; N12-C13-C14-C15 118°; N20-C21-C22-F23 -72°", "energy_above_the_lowest_ev": 0.123}
{"conformer": "4", "shape": "C1-O2-C3-C4 159°; N10-C11-N12-C13 -71°; C11-N12-C13-C14 -86°; N12-C13-C14-C15 157°; N20-C21-C22-F23 -27°", "energy_above_the_lowest_ev": 0.145}
{"conformer": "5", "shape": "C1-O2-C3-C4 157°; N10-C11-N12-C13 54°; C11-N12-C13-C14 54°; N12-C13-C14-C15 -130°; N20-C21-C22-F23 -67°", "energy_above_the_lowest_ev": 0.149}

CO[C@]12C[C@H](C)O[C@H]1CN[C@H](NCc1ccccn1)N[C@@H]2C(F)F:

{"conformer": "1", "shape": "C1-O2-C3-C4 64°; N10-C11-N12-C13 173°; C11-N12-C13-C14 -56°; N12-C13-C14-C15 109°; N20-C21-C22-F23 176°", "energy_above_the_lowest_ev": 0.000}
{"conformer": "2", "shape": "C1-O2-C3-C4 -62°; N10-C11-N12-C13 168°; C11-N12-C13-C14 -162°; N12-C13-C14-C15 -140°; N20-C21-C22-F23 -180°; hydrogen bond N20-H···O2 2.19 Å", "energy_above_the_lowest_ev": 0.054}
{"conformer": "3", "shape": "C1-O2-C3-C4 -57°; N10-C11-N12-C13 -177°; C11-N12-C13-C14 78°; N12-C13-C14-C15 -140°; N20-C21-C22-F23 -59°; hydrogen bond N20-H···O2 2.20 Å", "energy_above_the_lowest_ev": 0.105}
{"conformer": "4", "shape": "C1-O2-C3-C4 174°; N10-C11-N12-C13 179°; C11-N12-C13-C14 -48°; N12-C13-C14-C15 -86°; N20-C21-C22-F23 90°", "energy_above_the_lowest_ev": 0.108}
{"conformer": "5", "shape": "C1-O2-C3-C4 62°; N10-C11-N12-C13 -63°; C11-N12-C13-C14 -151°; N12-C13-C14-C15 -151°; N20-C21-C22-F23 177°; hydrogen bond N12-H···N19 2.16 Å", "energy_above_the_lowest_ev": 0.118}

CO[C@]12C[C@H](C)O[C@H]1CN[C@@H](NCc1ccccn1)N[C@H]2C(F)F:

{"conformer": "1", "shape": "C1-O2-C3-C4 175°; N10-C11-N12-C13 -171°; C11-N12-C13-C14 56°; N12-C13-C14-C15 -126°; N20-C21-C22-F23 -167°", "energy_above_the_lowest_ev": 0.000}
{"conformer": "2", "shape": "C1-O2-C3-C4 177°; N10-C11-N12-C13 -164°; C11-N12-C13-C14 76°; N12-C13-C14-C15 102°; N20-C21-C22-F23 50°", "energy_above_the_lowest_ev": 0.025}
{"conformer": "3", "shape": "C1-O2-C3-C4 50°; N10-C11-N12-C13 -167°; C11-N12-C13-C14 167°; N12-C13-C14-C15 136°; N20-C21-C22-F23 51°", "energy_above_the_lowest_ev": 0.039}
{"conformer": "4", "shape": "C1-O2-C3-C4 179°; N10-C11-N12-C13 -167°; C11-N12-C13-C14 165°; N12-C13-C14-C15 139°; N20-C21-C22-F23 -62°", "energy_above_the_lowest_ev": 0.068}
{"conformer": "5", "shape": "C1-O2-C3-C4 -28°; N10-C11-N12-C13 -62°; C11-N12-C13-C14 -63°; N12-C13-C14-C15 137°; N20-C21-C22-F23 -162°", "energy_above_the_lowest_ev": 0.182}

CC(=O)OC/C=C/C(=O)CCc1ccccc1:

{"conformer": "1", "shape": "C1-C2-O4-C5 -177°; C2-O4-C5-C6 -77°; O4-C5-C6-C7 -114°; C6-C7-C8-O9 -170°; C7-C8-C10-C11 -108°", "energy_above_the_lowest_ev": 0.000}
{"conformer": "2", "shape": "C1-C2-O4-C5 -179°; C2-O4-C5-C6 -176°; O4-C5-C6-C7 4°; C6-C7-C8-O9 -166°; C7-C8-C10-C11 -103°", "energy_above_the_lowest_ev": 0.045}
{"conformer": "3", "shape": "C1-C2-O4-C5 180°; C2-O4-C5-C6 179°; O4-C5-C6-C7 0°; C6-C7-C8-O9 -178°; C7-C8-C10-C11 164°", "energy_above_the_lowest_ev": 0.070}
{"conformer": "4", "shape": "C1-C2-O4-C5 -179°; C2-O4-C5-C6 173°; O4-C5-C6-C7 128°; C6-C7-C8-O9 180°; C7-C8-C10-C11 180°", "energy_above_the_lowest_ev": 0.082}
{"conformer": "5", "shape": "C1-C2-O4-C5 -177°; C2-O4-C5-C6 82°; O4-C5-C6-C7 -122°; C6-C7-C8-O9 -1°; C7-C8-C10-C11 177°", "energy_above_the_lowest_ev": 0.088}